Calculated conformers (isolated molecules, atoms numbered as in the SMILES, hydrogens last, ±0.4 kJ/mol):

**C#C[C@H]1C[C@@H](C)[C@H]2C[C@H](C(=O)OC3CCCCC3)C[C@@]12[Si](C)(C)C**

conformer: shape | ΔE (kJ/mol)
1: C8-C9-C10-O11 -74°; C9-C10-O12-C13 -178°; C10-O12-C13-C14 -83°; C19-C20-Si21-C22 56°; O12 on C13 equatorial | 0.0
2: C8-C9-C10-O11 -35°; C9-C10-O12-C13 175°; C10-O12-C13-C14 -80°; C19-C20-Si21-C22 56°; O12 on C13 equatorial | 0.6
3: C8-C9-C10-O11 139°; C9-C10-O12-C13 -173°; C10-O12-C13-C14 -155°; C19-C20-Si21-C22 176°; O12 on C13 axial | 1.0
4: C8-C9-C10-O11 136°; C9-C10-O12-C13 -176°; C10-O12-C13-C14 -155°; C19-C20-Si21-C22 -64°; O12 on C13 equatorial | 2.2
5: C8-C9-C10-O11 -93°; C9-C10-O12-C13 -174°; C10-O12-C13-C14 79°; C19-C20-Si21-C22 69°; O12 on C13 axial | 3.2

**C#C[C@H]1C[C@H](C)CC[C@@H]1O**

1: C8-C9-O10-H24 -177°; C2 on C3 equatorial; C6 on C5 axial; O10 on C9 equatorial | 0.0
2: C8-C9-O10-H24 57°; C2 on C3 axial; C6 on C5 equatorial; O10 on C9 axial | 1.3
3: C8-C9-O10-H24 61°; C2 on C3 equatorial; C6 on C5 axial; O10 on C9 equatorial | 11.4
4: C8-C9-O10-H24 -176° | 19.8
5: C8-C9-O10-H24 -178° | 21.3

**C#C[C@H]1C[C@@H](C)CC[C@H]1O**

1: C8-C9-O10-H24 176°; C2 on C3 equatorial; C6 on C5 equatorial; O10 on C9 axial | 0.0
2: C8-C9-O10-H24 -66°; C2 on C3 equatorial; C6 on C5 equatorial; O10 on C9 axial | 12.2
3: C8-C9-O10-H24 174° | 25.6
4: C8-C9-O10-H24 64° | 28.7